# Reaction enthalpies from bond strengths, computed (gas phase, 298.15 K, bond dissociation enthalpies in kcal/mol, from a machine-learned potential, ±0.5 kcal/mol)

CC(C)C(C)CCO + N → CN + CCC(C)CCO; broken C-C in CC(C)C(C)CCO 87.0, N-H in N 107.2; formed C-N in CN 84.2, C-H in CCC(C)CCO 98.5; ΔH 194.2 - 182.7 = 11.5 kcal/mol